## Computed acidities (isolated molecules, 298.15 K, from a machine-learned potential, ±0.02 eV)

### COC(=O)c1csc(N)n1

ion formed,atom,deprotonation enthalpy (eV)
COC(=O)c1csc([NH-])n1,N,15.070

### COC(=O)c1csc(S(C)(=O)=O)n1

ion formed,atom,deprotonation enthalpy (eV)
[CH2-]S(=O)(=O)c1nc(C(=O)OC)cs1,C,15.292